Bonds broken and formed (calculated, isolated molecules, 298.15 K, bond dissociation enthalpies in kJ/mol, from a machine-learned potential, ±2 kJ/mol)

C=CCC1CCC=CC1OC(C)=O + C → C=CCC1CCC=CC1C + CC(=O)O
Broken: C-O in C=CCC1CCC=CC1OC(C)=O 314, C-H in C 438
Formed: C-C in C=CCC1CCC=CC1C 307, O-H in CC(=O)O 457
ΔH = 752 - 764 = -12 kJ/mol